Bonds broken and formed, calculated (gas phase, 298.15 K, bond dissociation enthalpies in kJ/mol, ±1.6 kJ/mol)

BrC1=CC1 + [H][H] → C1=CC1 + Br; broken C-Br in BrC1=CC1 323.5, H-H in [H][H] 435.4; formed C-H in C1=CC1 456.3, Br-H in Br 364.7; ΔH 758.9 - 821.0 = -62.1 kJ/mol